**Conformers (calculated, gas phase, atoms numbered as in the SMILES, hydrogens last, machine-learned potential, ±0.1 kcal/mol)**

C=Cc1cccc2nnncc12:

conformer: shape, relative energy (kcal/mol)
- 1: C1-C2-C3-C4 34°, 0.00
- 2: C1-C2-C3-C4 141°, 0.69

COC(=O)Cc1ncc(O[C@@]2(N)CNC[C@@]2(CO)C(C)=O)s1:

- 1: C1-O2-C3-O4 0°; O2-C3-C5-C6 171°; C3-C5-C6-N7 -99°; C8-C9-O10-C11 116°; C9-O10-C11-N12 -37°; hydrogen bond O18-H···N12 2.06 Å, 0.00
- 2: C1-O2-C3-O4 0°; O2-C3-C5-C6 -166°; C3-C5-C6-N7 107°; C8-C9-O10-C11 104°; C9-O10-C11-N12 -40°, 0.69
- 3: C1-O2-C3-O4 0°; O2-C3-C5-C6 170°; C3-C5-C6-N7 -102°; C8-C9-O10-C11 114°; C9-O10-C11-N12 -46°; hydrogen bond O18-H···O21 2.08 Å, 0.82
- 4: C1-O2-C3-O4 1°; O2-C3-C5-C6 35°; C3-C5-C6-N7 86°; C8-C9-O10-C11 101°; C9-O10-C11-N12 -37°, 0.93
- 5: C1-O2-C3-O4 3°; O2-C3-C5-C6 72°; C3-C5-C6-N7 132°; C8-C9-O10-C11 93°; C9-O10-C11-N12 -47°, 2.42

COC(=O)[C@@H](N)CC1CC1:

- 1: C1-O2-C3-O4 -1°; O2-C3-C5-N6 172°; C3-C5-N6-H15 -64°; C3-C5-C7-C8 -62°; C5-C7-C8-C9 84°, 0.00
- 2: C1-O2-C3-O4 0°; O2-C3-C5-N6 171°; C3-C5-N6-H15 62°; C3-C5-C7-C8 -61°; C5-C7-C8-C9 -158°, 0.14
- 3: C1-O2-C3-O4 -1°; O2-C3-C5-N6 163°; C3-C5-N6-H15 47°; C3-C5-C7-C8 170°; C5-C7-C8-C9 -153°, 0.23
- 4: C1-O2-C3-O4 -2°; O2-C3-C5-N6 163°; C3-C5-N6-H15 153°; C3-C5-C7-C8 -56°; C5-C7-C8-C9 89°, 1.11
- 5: C1-O2-C3-O4 -1°; O2-C3-C5-N6 151°; C3-C5-N6-H15 42°; C3-C5-C7-C8 176°; C5-C7-C8-C9 90°, 1.25

Nc1ccc(-c2cc(C3CCC3)no2)cc1:

- 1: H17-N1-C2-C3 -26°; C4-C5-C6-C7 -178°; C7-C8-C9-C10 52°, 0.00
- 2: H17-N1-C2-C3 157°; C4-C5-C6-C7 175°; C7-C8-C9-C10 -176°, 0.36
- 3: H17-N1-C2-C3 26°; C4-C5-C6-C7 178°; C7-C8-C9-C10 -127°, 0.74
- 4: H17-N1-C2-C3 26°; C4-C5-C6-C7 1°; C7-C8-C9-C10 170°, 0.92

C=C[C@@H]1CC[C@@](N)(C#Cc2onnc2O)[C@@]1(NN)OC:

- 1: C1-C2-C3-C4 -133°; C5-C6-N7-H29 151°; N13-C14-O15-H31 -176°; C6-C16-N17-N18 166°; C16-N17-N18-H33 -19°; hydrogen bond O15-H···O19 1.87 Å; hydrogen bond N17-H···N7 2.19 Å; hydrogen bond N18-H···O19 2.26 Å, 0.00
- 2: C1-C2-C3-C4 0°; C5-C6-N7-H29 177°; N13-C14-O15-H31 179°; C6-C16-N17-N18 51°; C16-N17-N18-H33 146°; hydrogen bond O15-H···O19 1.99 Å, 1.69
- 3: C1-C2-C3-C4 -132°; C5-C6-N7-H29 157°; N13-C14-O15-H31 1°; C6-C16-N17-N18 164°; C16-N17-N18-H33 96°; hydrogen bond N17-H···N7 2.19 Å; hydrogen bond N18-H···O19 2.21 Å, 2.64
- 4: C1-C2-C3-C4 1°; C5-C6-N7-H29 177°; N13-C14-O15-H31 1°; C6-C16-N17-N18 52°; C16-N17-N18-H33 32°, 3.21
- 5: C1-C2-C3-C4 0°; C5-C6-N7-H29 177°; N13-C14-O15-H31 -179°; C6-C16-N17-N18 51°; C16-N17-N18-H33 39°, 4.08

C=C[C@@H]1CC[C@](N)(C#Cc2onnc2O)[C@@]1(NN)OC:

- 1: C1-C2-C3-C4 -21°; C5-C6-N7-H29 -72°; N13-C14-O15-H31 164°; C6-C16-N17-N18 75°; C16-N17-N18-H33 107°, 0.00
- 2: C1-C2-C3-C4 30°; C5-C6-N7-H29 172°; N13-C14-O15-H31 -174°; C6-C16-N17-N18 86°; C16-N17-N18-H33 88°, 0.53
- 3: C1-C2-C3-C4 -120°; C5-C6-N7-H29 -72°; N13-C14-O15-H31 0°; C6-C16-N17-N18 80°; C16-N17-N18-H33 21°; hydrogen bond N18-H···O19 2.25 Å, 0.65
- 4: C1-C2-C3-C4 -7°; C5-C6-N7-H29 37°; N13-C14-O15-H31 0°; C6-C16-N17-N18 172°; C16-N17-N18-H33 88°, 2.38
- 5: C1-C2-C3-C4 -9°; C5-C6-N7-H29 -60°; N13-C14-O15-H31 1°; C6-C16-N17-N18 171°; C16-N17-N18-H33 84°, 3.56